# Enthalpies of isomers, calculated (gas phase, 298.15 K)

## C5H9NO2 (±0.008 eV)

isomer,ΔH relative to the lowest isomer listed (eV)
CC(=O)/C=C(\O)CN,0.000
CC(=O)/C=C(/O)CN,0.213

## C5H3F2N3 (±0.02 eV)

isomer,ΔH relative to the lowest isomer listed (eV)
N#Cc1cc(C(F)F)[nH]n1,0.000
N#Cn1cncc1C(F)F,0.221